Computed enthalpies of isomers (gas phase, 298.15 K)

C7H12N2 (±0.8 kJ/mol)

isomer: ΔH relative to the lowest isomer listed (kJ/mol)
- C=C/C=C/N[C@@H](N)C=C: 0
- C=C/C=C\N[C@@H](N)C=C: 4

C15H15NO2 (±1.2 kJ/mol)

- CC(=O)O[C@@H]1CCC=C[C@H]1c1ccc(C#N)cc1: 0
- CC(=O)O[C@@H]1CCC=C[C@@H]1c1ccc(C#N)cc1: 3

C13H15N6OPS2 (±4 kJ/mol)

- CP(C)c1nncc(S)c1NC(=O)[C@@H]1SCCc2nncnc21: 0
- CN(c1ncsn1)[C@@H](Oc1cccc(P(C)C)c1)c1nnns1: 10

C14H19F3N4O2 (±1.4 kJ/mol)

- C[C@@H]([C@@H]1CNCC[C@H]2CC[C@H]21)n1nc(C(=O)O)c(C(F)(F)F)n1: 0
- C[C@@H]([C@H]1CNCC[C@@H]2CC[C@@H]21)n1nc(C(=O)O)c(C(F)(F)F)n1: 2
- C[C@@H]([C@@H]1CNCC[C@H]2CC[C@@H]21)n1nc(C(=O)O)c(C(F)(F)F)n1: 5
- C[C@@H]([C@H]1CNCC[C@@H]2CC[C@H]21)n1nc(C(=O)O)c(C(F)(F)F)n1: 7

C10H8F3NO2 (±1.1 kJ/mol)

- O=[N+]([O-])C/C=C/c1cccc(C(F)(F)F)c1: 0
- O=[N+]([O-])C/C=C\c1cccc(C(F)(F)F)c1: 5

C16H23FN2 (±1.2 kJ/mol)

- F[C@@H]1CNCCC[C@H]1Cc1ccc2c(c1)CNCC2: 0
- F[C@@H]1CNCCC[C@@H]1Cc1ccc2c(c1)CNCC2: 1

C12H25N3OS (±1.1 kJ/mol)

- C[C@@H]1[C@@H](O[C@@H]2CCNC2)[C@H](N(C)C)SC[C@@H]1N: 0
- C[C@@H]1[C@@H](O[C@@H]2CCNC2)[C@H](N(C)C)SC[C@H]1N: 9
- C[C@@H]1[C@@H](O[C@@H]2CCNC2)[C@@H](N(C)C)SC[C@@H]1N: 18
- C[C@@H]1[C@H](O[C@@H]2CCNC2)[C@@H](N(C)C)SC[C@@H]1N: 18

C14H22F2O2 (±1.2 kJ/mol)

- COC(=O)[C@@H]1CCC[C@@H]2C[C@H](C(F)F)CCC[C@H]21: 0
- COC(=O)[C@@H]1CCC[C@@H]2C[C@H](C(F)F)CCC[C@@H]21: 4
- COC(=O)[C@@H]1CCC[C@@H]2C[C@@H](C(F)F)CCC[C@@H]21: 10
- COC(=O)[C@@H]1CCC[C@@H]2C[C@@H](C(F)F)CCC[C@H]21: 13